Calculated tautomeric equilibria (isolated molecules, 298.15 K, from a machine-learned potential, ±1.7 kJ/mol):

tautomer A            tautomer B            ΔH (A to B) (kJ/mol)  ΔG (A to B) (kJ/mol)
C=CCSCC=N             C=CCSC=CN             -8.0                  -7.5
C=CCSC=CNC(=C)O       C=CCSC=CNC(C)=O       -103.1                -106.2
C=CCSC=CN=C(C)O       C=CCSC=CNC(C)=O       -58.1                 -57.9
C=CCSCC=O             C=CCSC=CO             22.3                  22.5
C=CCSCC=S             C=CCSC=CS             -3.6                  -7.8
C=CCSC=C=[N+]([O-])O  C=CCSC=C[N+](=O)[O-]  -161.2                -155.2
C=CSC(C=C)=C(O)O      C=CSC(C=C)C(=O)O      -53.3                 -54.3
C=CSC(C=C)=CO         C=CSC(C=C)C=O         5.2                   3.3
C=CSC(C=C)C=C(O)O     C=CSC(C=C)CC(=O)O     -95.9                 -95.2